Vibrations, calculated (gas phase, harmonic)

**Br/C=C/C=C/C=C\c1ccco1, C10H9BrO**

Harmonic vibrations (cm^-1): 39, 41, 80, 86, 136, 189, 210, 236, 243, 313, 401, 471, 488, 604, 612, 676, 740, 746, 767, 789, 790, 826, 881, 886, 900, 941, 943, 976, 1020, 1033, 1091, 1106, 1162, 1183, 1200, 1242, 1244, 1299, 1307, 1321, 1334, 1428, 1432, 1522, 1582, 1623, 1658, 1670, 3146, 3153, 3174, 3183, 3205, 3213, 3259, 3270, 3293
Zero-point energy: 421 kJ/mol
Entropy at 298.15 K (vibrations below 60 cm^-1 counted as 60): 461.6 J/(mol K)
Rotational constants (GHz): 2.134, 0.162, 0.150

**Br/C=C/C=C\C=C/c1ccco1, C10H9BrO**

Harmonic vibrations (cm^-1): 23, 55, 58, 106, 121, 167, 202, 247, 248, 350, 385, 503, 522, 604, 655, 675, 740, 748, 760, 794, 803, 828, 837, 882, 901, 942, 949, 980, 1010, 1012, 1037, 1106, 1140, 1185, 1213, 1240, 1244, 1284, 1315, 1322, 1402, 1431, 1456, 1523, 1576, 1616, 1655, 1666, 3162, 3169, 3186, 3198, 3213, 3224, 3259, 3270, 3293
Zero-point energy: 422 kJ/mol
Entropy at 298.15 K (vibrations below 60 cm^-1 counted as 60): 460.4 J/(mol K)
Rotational constants (GHz): 3.944, 0.151, 0.146

**OCC[C@H]1C=C[C@@H](B(O)O)C=C1, C8H13BO3**

Harmonic vibrations (cm^-1): 45, 92, 116, 123, 149, 188, 231, 272, 314, 339, 360, 431, 444, 497, 563, 582, 584, 615, 682, 710, 749, 810, 820, 845, 888, 916, 922, 975, 983, 995, 999, 1040, 1050, 1072, 1110, 1126, 1143, 1174, 1187, 1220, 1224, 1244, 1308, 1332, 1338, 1366, 1382, 1394, 1416, 1442, 1444, 1459, 1473, 1522, 1676, 1726, 2980, 3023, 3030, 3031, 3071, 3081, 3140, 3147, 3166, 3169, 3615, 3840, 3847
Zero-point energy: 552 kJ/mol
Entropy at 298.15 K (vibrations below 60 cm^-1 counted as 60): 441.5 J/(mol K)
Rotational constants (GHz): 1.389, 0.761, 0.626

**CP(C)[C@@H](O)CC(=O)CCCl, C7H14ClO2P**

Harmonic vibrations (cm^-1): 26, 46, 60, 83, 96, 102, 158, 182, 184, 202, 232, 246, 276, 312, 351, 427, 449, 507, 538, 628, 691, 730, 739, 749, 792, 834, 860, 876, 911, 918, 971, 976, 1049, 1058, 1113, 1116, 1147, 1203, 1243, 1277, 1309, 1312, 1322, 1326, 1376, 1395, 1407, 1438, 1464, 1465, 1473, 1477, 1486, 1501, 1753, 2996, 3030, 3037, 3039, 3049, 3076, 3090, 3112, 3124, 3126, 3136, 3137, 3174, 3768
Zero-point energy: 537 kJ/mol
Entropy at 298.15 K (vibrations below 60 cm^-1 counted as 60): 506.9 J/(mol K)
Rotational constants (GHz): 2.502, 0.251, 0.241

**NC(=O)[C@@H]1CCCC[C@@H]1C(=O)Oc1ccc2ccccc2c1, C18H19NO3**

Harmonic vibrations (cm^-1): 10, 21, 35, 45, 70, 106, 111, 142, 164, 184, 198, 247, 275, 296, 323, 334, 366, 392, 404, 409, 446, 456, 478, 482, 508, 516, 528, 533, 580, 601, 627, 645, 677, 710, 754, 758, 772, 782, 791, 812, 822, 846, 864, 878, 890, 907, 916, 934, 947, 966, 969, 980, 984, 996, 1039, 1042, 1062, 1086, 1114, 1117, 1134, 1140, 1156, 1162, 1171, 1178, 1194, 1235, 1236, 1264, 1269, 1271, 1286, 1313, 1319, 1342, 1369, 1378, 1387, 1387, 1394, 1395, 1397, 1419, 1423, 1476, 1490, 1495, 1502, 1505, 1513, 1552, 1627, 1631, 1649, 1684, 1754, 1800, 3015, 3018, 3025, 3034, 3036, 3080, 3084, 3092, 3095, 3099, 3175, 3179, 3183, 3193, 3194, 3206, 3212, 3600, 3732
Zero-point energy: 892 kJ/mol
Entropy at 298.15 K (vibrations below 60 cm^-1 counted as 60): 583.5 J/(mol K)
Rotational constants (GHz): 0.654, 0.138, 0.123

**CC(=O)NCC(C)(C)CN, C7H16N2O**

Harmonic vibrations (cm^-1): 35, 64, 70, 94, 143, 223, 230, 254, 273, 283, 302, 326, 354, 394, 427, 473, 545, 595, 638, 694, 761, 876, 878, 920, 943, 959, 979, 1011, 1026, 1057, 1069, 1084, 1133, 1148, 1224, 1245, 1289, 1294, 1336, 1360, 1387, 1404, 1407, 1414, 1439, 1481, 1487, 1491, 1496, 1498, 1509, 1513, 1523, 1566, 1658, 1739, 2983, 3023, 3026, 3030, 3054, 3062, 3101, 3104, 3108, 3111, 3114, 3136, 3146, 3500, 3582, 3593
Zero-point energy: 614 kJ/mol
Entropy at 298.15 K (vibrations below 60 cm^-1 counted as 60): 454.8 J/(mol K)
Rotational constants (GHz): 1.995, 0.853, 0.708